**Reaction thermochemistry (computed, isolated molecules, 298.15 K, ±3 kJ/mol)**

reaction	type	ΔH (kJ/mol)
CS(=O)(=O)CC=Cc1ccccc1 + chlorine, ClCl = CS(=O)(=O)CC=Cc1ccc(Cl)cc1 + hydrogen chloride, Cl	chlorination of the aromatic ring	-121.9